Geometry (calculated, isolated molecules, Å, at the energy minimum)

CC(C)(C)[C@@H]1CCC[C@H]1Cl, C9H17Cl

27
C9H17Cl
H -0.0553 1.6691 -1.4867
H 1.6757 0.3360 2.2362
H 2.4995 0.0098 0.7083
C -0.2743 1.9880 1.2465
H -1.2236 2.1981 0.7530
H -1.1250 -2.9981 -0.1009
H -2.4357 -1.6985 -1.7807
H -0.9518 -0.8819 -2.2882
H 1.3969 2.4177 -0.8380
C 0.5448 0.9449 0.4860
Cl -2.9624 -0.7092 0.7480
H 1.4733 0.7848 -1.4851
C -0.2378 -0.3833 0.4538
C 0.8529 1.4755 -0.9145
H -1.7989 0.6823 -0.7007
H 1.0735 -2.1384 0.5967
H -0.4947 1.6447 2.2580
C -1.5711 -0.3114 -0.3304
C -0.5654 -2.4217 -0.8394
C 0.5153 -1.5852 -0.1563
H 2.4076 1.6591 1.3237
H 1.2306 -1.2446 -0.9075
H -0.1674 -3.1132 -1.5798
C 1.8599 0.7204 1.2317
H -0.4809 -0.6223 1.4905
H 0.2783 2.9259 1.3177
C -1.4641 -1.3485 -1.4419

Rotational constants (GHz): 1.533, 0.878, 0.698

CC(C)(C)[C@@H]1CCC[C@H]1N, C9H19N

29
C9H19N
H -1.6317 0.1180 1.3454
C -0.6060 -0.2364 -1.1313
H 1.2246 1.4048 -0.2000
H 0.9261 -1.2607 -2.2765
C 0.1325 -0.4559 0.2031
H 0.6569 -1.4129 0.1121
H -1.7985 1.2368 -2.1631
H -0.6509 1.9444 -1.0308
H 1.7039 1.5088 2.4694
C -1.3330 1.1077 -1.1849
C -1.6263 -1.3578 -1.3254
H -2.3882 -1.3409 -0.5461
H 2.7428 -0.5217 -0.2395
C 0.4063 -0.3005 -2.2759
H -0.0955 -0.1903 -3.2384
N 2.5231 -0.0633 0.6364
C 0.1157 -0.0186 2.5870
C -0.7649 -0.5383 1.4537
C 0.8346 1.1485 1.9191
H 0.8436 -0.7775 2.8758
H 0.1405 1.9841 1.7986
H 1.1526 0.4915 -2.1982
H -1.1392 -1.5462 1.6267
H -2.1286 -1.2543 -2.2886
H 3.2508 0.6229 0.7948
H -2.1217 1.1706 -0.4358
C 1.2176 0.6009 0.5419
H -0.4494 0.2700 3.4721
H -1.1378 -2.3336 -1.3017

Rotational constants (GHz): 1.912, 1.033, 0.864

CC(C)(C)[C@@H]1CCC[C@H]1OO, C9H18O2

29
C9H18O2
H -1.8509 0.2676 1.3719
H -2.9537 -0.8478 0.5772
H -1.3534 0.8141 -2.3258
H 1.0108 0.4102 2.4120
C -1.1741 -0.4528 -0.5749
C 0.6155 1.1382 0.4371
H 2.2881 3.4452 0.1189
C 0.3205 -0.1344 -0.3853
H -0.2784 1.6220 0.8287
C -1.8308 0.6866 -1.3536
H 2.8375 -1.0793 1.6908
H -0.7907 -1.6486 -2.3452
C -1.9000 -0.6325 0.7585
C 2.3119 -0.4838 0.9463
H -0.8813 -2.5924 -0.8543
H 0.5975 -1.7787 1.0153
H -2.3549 -1.9590 -1.5865
H 1.5215 -1.9685 -0.4690
O 1.2116 2.0354 -0.5030
H 0.7271 0.0597 -1.3836
H -1.4908 -1.4610 1.3364
O 1.3348 3.3195 0.1716
H -1.7570 1.6347 -0.8212
H 3.0403 -0.1518 0.2042
C 1.1754 -1.2397 0.2616
C -1.3048 -1.7409 -1.3870
H 2.2301 1.5439 1.8406
H -2.8879 0.4733 -1.5182
C 1.5861 0.7211 1.5365

Rotational constants (GHz): 1.505, 0.845, 0.660